Tautomers, calculated (gas phase, 298.15 K, machine-learned potential, ±2 kJ/mol)

| tautomer A | tautomer B | ΔH (A to B) (kJ/mol) | ΔG (A to B) (kJ/mol) | B at equilibrium (%) |
| --- | --- | --- | --- | --- |
| CC(=O)NC1CC([N+](=O)[O-])OC1=O | C=C(O)NC1C=C([NH+]([O-])O)OC1=O | 277 | 278 | <1 |
| CC(=O)NC1CC([N+](=O)[O-])OC1=O | CC(O)=NC1=C(O)OC(=[N+]([O-])O)C1 | 202 | 200 | <1 |
| CC(=O)NC1CC([N+](=O)[O-])OC1=O | CC(=O)NC1C=C([NH+]([O-])O)OC1=O | 172 | 167 | <1 |
| CC(=O)NC1CC([N+](=O)[O-])OC1=O | C=C(O)NC1CC(=[N+]([O-])O)OC1=O | 172 | 173 | <1 |
| NCNC(=O)NCc1ccccc1 | NCNC(O)=NCc1ccccc1 | 70 | 71 | <1 |
| NCNC(=O)NCc1ccccc1 | NCN=C(O)NCc1ccccc1 | 58 | 60 | <1 |
| CC(=O)C=CC=C[SiH3] | C=C(O)C=CC=C[SiH3] | 40 | 42 | <1 |
| CC(=O)OC1CCCC(Br)C1 | C=C(O)OC1CCCC(Br)C1 | 110 | 114 | <1 |
| CC(=O)OCC(=C=O)C1CC1 | C=C(O)OCC(=C=O)C1CC1 | 111 | 112 | <1 |
| C=C(C)C=C[N+](=O)[O-] | C=C(C)C=C=[N+]([O-])O | 175 | 171 | <1 |